Calculated deprotonation enthalpies (isolated molecules, 298.15 K, from a machine-learned potential, ±0.4 kcal/mol):

Oc1cnno1:

ion formed: atom, deprotonation enthalpy (kcal/mol)
[O-]c1cnno1: O, 323.3

Oc1cnns1:

[O-]c1cnns1: O, 322.4

Oc1cnon1:

[O-]c1cnon1: O, 334.3

Oc1conn1:

[O-]c1conn1: O, 338.3

Oc1csnn1:

[O-]c1csnn1: O, 338.6

Oc1nccnn1:

[O-]c1nccnn1: O, 335.6

Oc1ncnc2c1CCCC2NCC1(F)CCCNC1:

[O-]c1ncnc2c1CCCC2NCC1(F)CCCNC1: O, 332.9
Oc1ncnc2c1CCCC2[N-]CC1(F)CCCNC1: N, 375.9
Oc1ncnc2c1CCCC2NCC1(F)CCC[N-]C1: N, 386.1

Oc1nnc(F)o1:

[O-]c1nnc(F)o1: O, 318.3

Oc1nnc[nH]1:

Oc1nnc[n-]1: N, 336.5
[O-]c1nnc[nH]1: O, 337.8

Oc1nnn[nH]1:

[O-]c1nnn[nH]1: O, 326.8
Oc1nnn[n-]1: N, 329.5

Oc1nnnn1C(F)F:

[O-]c1nnnn1C(F)F: O, 314.8

Oc1nnno1:

[O-]c1nnno1: O, 314.9